Electron affinities of radicals (calculated, isolated molecules, 298.15 K, ±0.5 kcal/mol)

| radical | anion | electron affinity (kcal/mol) |
| --- | --- | --- |
| CC1=CC[CH]S1(=O)=O | CC1=CC[CH-]S1(=O)=O | 40.4 |